Calculated positions (Å), relaxed positions (Å), forces (eV/Å, ±0.009) and work on the way back, half of force times distance (eV), a distorted molecule. Atoms in the order of the SMILES, hydrogens last

**O=C/C=C/[C@@H]1C[C@H]1c1ccc([N+](=O)[O-])cc1**

27
positions, relaxed positions, forces, work
O -2.224 -1.738 -5.562 -2.236 -1.705 -5.487 0.238 -0.270 3.350 0.120
C -2.148 -1.920 -4.318 -2.128 -1.947 -4.305 0.586 0.288 -2.524 -0.014
C -1.091 -1.391 -3.424 -1.068 -1.415 -3.447 0.294 0.498 -0.835 0.007
C -1.074 -1.727 -2.118 -1.039 -1.730 -2.145 -0.479 -0.488 -0.706 0.002
C -0.067 -1.290 -1.174 -0.043 -1.263 -1.181 1.190 1.234 -0.148 0.031
C 0.382 -2.200 -0.060 0.375 -2.186 -0.054 -0.160 0.333 0.008 0.003
C -0.470 -0.984 0.243 -0.477 -0.997 0.246 -1.600 -2.116 0.377 0.020
C 0.080 0.136 0.993 0.084 0.172 0.979 0.156 1.923 -0.159 0.036
C -0.064 1.440 0.463 -0.053 1.463 0.465 0.142 0.062 0.390 0.002
C 0.413 2.547 1.155 0.442 2.560 1.155 0.676 0.071 0.905 0.010
C 1.079 2.314 2.385 1.072 2.345 2.370 -0.923 1.528 -1.569 0.039
N 1.582 3.512 3.094 1.601 3.500 3.108 1.287 -1.586 2.418 0.039
O 1.503 4.616 2.638 1.482 4.602 2.594 -0.592 0.868 -1.228 0.027
O 2.127 3.290 4.198 2.126 3.287 4.190 -0.572 -0.140 -0.932 0.004
C 1.223 1.054 2.915 1.225 1.080 2.913 0.790 1.358 1.413 0.017
C 0.718 0.008 2.228 0.728 -0.006 2.204 -0.347 -3.386 -0.544 0.028
H -2.843 -2.587 -3.799 -2.853 -2.608 -3.795 -0.378 -0.053 -0.084 0.002
H -0.309 -0.741 -3.896 -0.331 -0.768 -3.905 -0.832 -0.621 0.609 0.015
H -1.835 -2.429 -1.737 -1.816 -2.387 -1.757 0.236 0.423 -0.198 0.013
H 0.702 -0.597 -1.576 0.726 -0.610 -1.569 -0.573 -0.638 0.209 -0.002
H -0.035 -3.190 -0.035 -0.080 -3.165 -0.020 -0.241 -0.089 0.126 0.005
H 1.416 -2.148 0.226 1.413 -2.148 0.242 0.239 0.064 -0.018 -0.001
H -1.544 -1.248 0.477 -1.522 -1.200 0.450 1.249 0.469 -0.259 0.028
H -0.546 1.621 -0.485 -0.546 1.606 -0.487 -0.107 -0.268 -0.112 0.002
H 0.321 3.581 0.793 0.349 3.564 0.771 0.015 -0.689 0.139 0.005
H 1.720 0.963 3.876 1.723 0.961 3.862 -0.088 -0.145 -0.252 0.002
H 0.854 -1.043 2.622 0.840 -1.004 2.605 -0.206 1.372 -0.378 0.031

Sum of the work: 0.472 eV. Energy above the relaxed shape: 0.476 eV